Calculated reaction enthalpies from bond strengths (isolated molecules, 298.15 K, bond dissociation enthalpies in kJ/mol, ±2 kJ/mol)

C#CCC(C=C)OCC=CS(C)=O + methane (C) -> C#CCC(C)OCC=CS(C)=O + ethylene (C=C): ΔH 18.4 kJ/mol
  broken: C-C in C#CCC(C=C)OCC=CS(C)=O 411.1, C-H in methane (C) 438.0
  formed: C-C in C#CCC(C)OCC=CS(C)=O 368.6, C-H in ethylene (C=C) 462.1